## Conformers, computed (gas phase, atoms numbered as in the SMILES, hydrogens last, ±0.1 kcal/mol)

### CS[C@H](CCc1cc2cnoc2nn1)c1ccccc1

conformer,shape,ΔE (kcal/mol)
1,C1-S2-C3-C4 -177°; S2-C3-C4-C5 176°; C3-C4-C5-C6 77°; C4-C5-C6-C7 -115°; S2-C3-C15-C16 67°,0.00
2,C1-S2-C3-C4 -178°; S2-C3-C4-C5 58°; C3-C4-C5-C6 54°; C4-C5-C6-C7 -112°; S2-C3-C15-C16 -129°,0.98
3,C1-S2-C3-C4 -175°; S2-C3-C4-C5 -176°; C3-C4-C5-C6 -55°; C4-C5-C6-C7 121°; S2-C3-C15-C16 66°,1.20
4,C1-S2-C3-C4 179°; S2-C3-C4-C5 168°; C3-C4-C5-C6 -69°; C4-C5-C6-C7 -81°; S2-C3-C15-C16 52°,1.44

### CS[C@](CCl)(C(=O)Nc1coc(C)n1)[C@H](F)Oc1cnon1

conformer,shape,ΔE (kcal/mol)
1,C1-S2-C3-C4 51°; S2-C3-C4-Cl5 54°; S2-C3-C6-O7 132°; C3-C6-N8-C9 -177°; C6-N8-C9-C10 -2°,0.00
2,C1-S2-C3-C4 48°; S2-C3-C4-Cl5 56°; S2-C3-C6-O7 110°; C3-C6-N8-C9 178°; C6-N8-C9-C10 0°,1.65
3,C1-S2-C3-C4 -171°; S2-C3-C4-Cl5 -63°; S2-C3-C6-O7 -169°; C3-C6-N8-C9 176°; C6-N8-C9-C10 2°,1.85
4,C1-S2-C3-C4 81°; S2-C3-C4-Cl5 173°; S2-C3-C6-O7 99°; C3-C6-N8-C9 177°; C6-N8-C9-C10 1°,2.40
5,C1-S2-C3-C4 82°; S2-C3-C4-Cl5 173°; S2-C3-C6-O7 102°; C3-C6-N8-C9 175°; C6-N8-C9-C10 3°,2.41

### CS[C@](CCl)(C(=O)Nc1coc(C)n1)[C@@H](F)Oc1cnon1

conformer,shape,ΔE (kcal/mol)
1,C1-S2-C3-C4 169°; S2-C3-C4-Cl5 -179°; S2-C3-C6-O7 -140°; C3-C6-N8-C9 178°; C6-N8-C9-C10 -3°,0.00
2,C1-S2-C3-C4 -56°; S2-C3-C4-Cl5 -173°; S2-C3-C6-O7 -134°; C3-C6-N8-C9 177°; C6-N8-C9-C10 -2°,0.74
3,C1-S2-C3-C4 -33°; S2-C3-C4-Cl5 -60°; S2-C3-C6-O7 -158°; C3-C6-N8-C9 176°; C6-N8-C9-C10 2°,1.25
4,C1-S2-C3-C4 -173°; S2-C3-C4-Cl5 66°; S2-C3-C6-O7 -173°; C3-C6-N8-C9 178°; C6-N8-C9-C10 -1°,2.25
5,C1-S2-C3-C4 -50°; S2-C3-C4-Cl5 -48°; S2-C3-C6-O7 138°; C3-C6-N8-C9 -179°; C6-N8-C9-C10 -1°,2.82

### CS[C@H](CN)CC(=O)O/N=C/c1c(P(C)C)nnc(N)c1B(O)O

conformer,shape,ΔE (kcal/mol)
1,C1-S2-C3-C4 -158°; S2-C3-C4-N5 65°; C3-C4-N5-H31 -56°; S2-C3-C6-C7 -76°; C3-C6-C7-O8 -72°,0.00
2,C1-S2-C3-C4 -169°; S2-C3-C4-N5 71°; C3-C4-N5-H31 -63°; S2-C3-C6-C7 54°; C3-C6-C7-O8 71°,3.85
3,C1-S2-C3-C4 45°; S2-C3-C4-N5 47°; C3-C4-N5-H31 164°; S2-C3-C6-C7 -170°; C3-C6-C7-O8 55°,4.39
4,C1-S2-C3-C4 -86°; S2-C3-C4-N5 71°; C3-C4-N5-H31 -171°; S2-C3-C6-C7 -57°; C3-C6-C7-O8 114°; hydrogen bond N20-H···O23 2.12 Å,5.28
5,C1-S2-C3-C4 -173°; S2-C3-C4-N5 71°; C3-C4-N5-H31 -62°; S2-C3-C6-C7 43°; C3-C6-C7-O8 -97°; hydrogen bond N20-H···O24 2.05 Å,6.12

### CS[C@H](CN)S(=O)(=O)[C@H]1CC[C@H](C#N)CS1

conformer,shape,ΔE (kcal/mol)
1,C1-S2-C3-C4 -102°; S2-C3-C4-N5 69°; C3-C4-N5-H23 -154°; S2-C3-S6-O7 -171°; C3-S6-C9-C10 175°; S6 on C9 axial; C13 on C12 axial,0.00
2,C1-S2-C3-C4 -148°; S2-C3-C4-N5 71°; C3-C4-N5-H23 172°; S2-C3-S6-O7 161°; C3-S6-C9-C10 52°; S6 on C9 axial; C13 on C12 axial,1.54
3,C1-S2-C3-C4 40°; S2-C3-C4-N5 51°; C3-C4-N5-H23 60°; S2-C3-S6-O7 -168°; C3-S6-C9-C10 179°; S6 on C9 equatorial; C13 on C12 equatorial,1.75
4,C1-S2-C3-C4 -151°; S2-C3-C4-N5 -49°; C3-C4-N5-H23 -50°; S2-C3-S6-O7 -62°; C3-S6-C9-C10 49°; S6 on C9 axial; C13 on C12 axial; hydrogen bond N5-H···O8 2.26 Å,2.21
5,C1-S2-C3-C4 51°; S2-C3-C4-N5 64°; C3-C4-N5-H23 178°; S2-C3-S6-O7 -168°; C3-S6-C9-C10 -178°,2.56

### CS[C@H](CN)S(=O)(=O)[C@@H]1CC[C@H](C#N)CS1

conformer,shape,ΔE (kcal/mol)
1,C1-S2-C3-C4 51°; S2-C3-C4-N5 64°; C3-C4-N5-H23 177°; S2-C3-S6-O7 -167°; C3-S6-C9-C10 -53°,0.00
2,C1-S2-C3-C4 49°; S2-C3-C4-N5 159°; C3-C4-N5-H23 -62°; S2-C3-S6-O7 -168°; C3-S6-C9-C10 -53°,0.05
3,C1-S2-C3-C4 -103°; S2-C3-C4-N5 157°; C3-C4-N5-H23 70°; S2-C3-S6-O7 177°; C3-S6-C9-C10 85°; S6 on C9 equatorial; C13 on C12 axial; hydrogen bond N5-H···O7 2.22 Å,0.57
4,C1-S2-C3-C4 -149°; S2-C3-C4-N5 -42°; C3-C4-N5-H23 55°; S2-C3-S6-O7 -55°; C3-S6-C9-C10 -146°; S6 on C9 equatorial; C13 on C12 axial,0.60
5,C1-S2-C3-C4 42°; S2-C3-C4-N5 51°; C3-C4-N5-H23 179°; S2-C3-S6-O7 65°; C3-S6-C9-C10 -54°,1.21